# Enthalpies of isomers (calculated, isolated molecules, 298.15 K)

## C7H13NO2S (±0.2 kcal/mol)

| isomer | ΔH relative to the lowest isomer listed (kcal/mol) |
| --- | --- |
| O/N=C\[C@H]1CCCS[C@H](O)C1 | 0.0 |
| O/N=C/[C@H]1CCCS[C@H](O)C1 | 0.1 |
| O/N=C\[C@H]1CCCS[C@@H](O)C1 | 0.4 |
| O/N=C/[C@H]1CCCS[C@@H](O)C1 | 1.5 |

## C10H10S (±0.5 kcal/mol)

| isomer | ΔH relative to the lowest isomer listed (kcal/mol) |
| --- | --- |
| C=Cc1cccc(S)c1C=C | 0.0 |
| CC#C[C@H]1C[C@@H]1c1cccs1 | 34.0 |
| C#CCc1ccc(CC=C)s1 | 34.2 |
| C#C[C@H]1CC[C@@H]1c1cccs1 | 34.7 |
| C#CC[C@H]1C[C@@H]1c1cccs1 | 38.0 |
| C#CCc1ccc(C2CC2)s1 | 39.4 |
| C=C(C)C1=C[C@H]1c1cccs1 | 41.5 |
| C#C[C@H](C=C)S/C=C\C#CC | 80.3 |

## C7H13NO2 (±0.2 kcal/mol)

| isomer | ΔH relative to the lowest isomer listed (kcal/mol) |
| --- | --- |
| CC(C)[C@H]1C[C@@H](N)OC1=O | 0.0 |
| CC(C)[C@H]1C[C@H](N)OC1=O | 0.7 |

## C10H18S (±0.2 kcal/mol)

| isomer | ΔH relative to the lowest isomer listed (kcal/mol) |
| --- | --- |
| CS/C=C(\C1CC1)C(C)(C)C | 0.0 |
| CS/C=C(/C1CC1)C(C)(C)C | 1.0 |

## C10H14N6O (±0.3 kcal/mol)

| isomer | ΔH relative to the lowest isomer listed (kcal/mol) |
| --- | --- |
| N[C@H](c1cncc2[nH]nnc12)N1CC[C@H](O)C1 | 0.0 |
| N[C@H](c1cncc2[nH]nnc12)N1CC[C@@H](O)C1 | 0.6 |

## C13H19N5O3 (±0.3 kcal/mol)

| isomer | ΔH relative to the lowest isomer listed (kcal/mol) |
| --- | --- |
| Cc1c(C(=O)N[C@H]2CNCCCN2)ncc(/C=N/O)c1O | 0.0 |
| Cc1c(C(=O)N[C@H]2CNCCCN2)ncc(/C=N\O)c1O | 3.1 |